Bond dissociation enthalpy by substituent, computed (gas phase, 298.15 K, ±1.9 kJ/mol)

substituent: molecule | product | bond dissociation enthalpy (kJ/mol)
- 2-thienyl: O=COCc1cccs1 | O=CO[CH]c1cccs1 + [H] | 358
- 2-furyl: O=COCc1ccco1 | O=CO[CH]c1ccco1 + [H] | 361
- 4-(trifluoromethyl)phenyl: O=COCc1ccc(C(F)(F)F)cc1 | O=CO[CH]c1ccc(C(F)(F)F)cc1 + [H] | 361
- 4-chlorophenyl: O=COCc1ccc(Cl)cc1 | O=CO[CH]c1ccc(Cl)cc1 + [H] | 362
- 4-aminophenyl: Nc1ccc(COC=O)cc1 | Nc1ccc([CH]OC=O)cc1 + [H] | 362
- phenyl: O=COCc1ccccc1 | O=CO[CH]c1ccccc1 + [H] | 362
- propynyl: CC#CCOC=O | CC#C[CH]OC=O + [H] | 366
- ethynyl: C#CCOC=O | C#C[CH]OC=O + [H] | 367
- acetyl: CC(=O)COC=O | CC(=O)[CH]OC=O + [H] | 377
- 4-pyridyl: O=COCc1ccncc1 | O=CO[CH]c1ccncc1 + [H] | 378
- 4-methoxyphenyl: COc1ccc(COC=O)cc1 | COc1ccc([CH]OC=O)cc1 + [H] | 379
- dihydroxyboryl: O=COCB(O)O | O=CO[CH]B(O)O + [H] | 385
- carboxy: O=COCC(=O)O | O=CO[CH]C(=O)O + [H] | 390
- carbamoyl: NC(=O)COC=O | NC(=O)[CH]OC=O + [H] | 391
- methoxycarbonyl: COC(=O)COC=O | COC(=O)[CH]OC=O + [H] | 392
- silyl: O=COC[SiH3] | O=CO[CH][SiH3] + [H] | 393
- dimethylphosphino: CP(C)COC=O | CP(C)[CH]OC=O + [H] | 398
- cyclopropyl: O=COCC1CC1 | O=CO[CH]C1CC1 + [H] | 404
- amino: NCOC=O | N[CH]OC=O + [H] | 404
- chloromethyl: O=COCCCl | O=CO[CH]CCl + [H] | 405
- mercapto: O=COCS | O=CO[CH]S + [H] | 405
- cyclobutyl: O=COCC1CCC1 | O=CO[CH]C1CCC1 + [H] | 405
- bromo: O=COCBr | O=CO[CH]Br + [H] | 409
- methoxy: COCOC=O | CO[CH]OC=O + [H] | 409
- methyl: CCOC=O | C[CH]OC=O + [H] | 410
- ethyl: CCCOC=O | CC[CH]OC=O + [H] | 411
- allyl: C=CCCOC=O | C=CC[CH]OC=O + [H] | 412
- isopropyl: CC(C)COC=O | CC(C)[CH]OC=O + [H] | 412
- aminomethyl: NCCOC=O | NC[CH]OC=O + [H] | 413
- methoxymethyl: COCCOC=O | COC[CH]OC=O + [H] | 414
- benzyl: O=COCCc1ccccc1 | O=CO[CH]Cc1ccccc1 + [H] | 414
- phenoxy: O=COCOc1ccccc1 | O=CO[CH]Oc1ccccc1 + [H] | 414
- tert-butyl: CC(C)(C)COC=O | CC(C)(C)[CH]OC=O + [H] | 414
- 2-oxopropyl: CC(=O)CCOC=O | CC(=O)C[CH]OC=O + [H] | 414
- hydroxymethyl: O=COCCO | O=CO[CH]CO + [H] | 416
- propargyl: C#CCCOC=O | C#CC[CH]OC=O + [H] | 416
- methylsulfonyl: CS(=O)(=O)COC=O | CS(=O)(=O)[CH]OC=O + [H] | 416
- H: COC=O (methyl formate) | [CH2]OC=O + [H] | 417
- nitro: O=COC[N+](=O)[O-] | O=CO[CH][N+](=O)[O-] + [H] | 420
- 2-hydroxyethyl: O=COCCCO | O=CO[CH]CCO + [H] | 422